Electron affinities of radicals (computed, gas phase, 298.15 K, machine-learned potential, ±3 kJ/mol)

radical,anion,electron affinity (kJ/mol)
CP(C)OC(Cc1cccc2ccccc12)C(C)(C)[CH]S(N)(=O)=O,CP(C)OC(Cc1cccc2ccccc12)C(C)(C)[CH-]S(N)(=O)=O,204.0
CP(C)O[CH]C(=O)N(CC(=O)c1ncon1)C(N)=O,CP(C)O[CH-]C(=O)N(CC(=O)c1ncon1)C(N)=O,213.0
CP(C)SC1(Cl)CC1N[CH]C(=O)c1ccc(C(=O)O)nn1,CP(C)SC1(Cl)CC1N[CH-]C(=O)c1ccc(C(=O)O)nn1,213.5
CP(C)SC1(Cl)CC1[N]CC(=O)c1ccc(C(=O)O)nn1,CP(C)SC1(Cl)CC1[N-]CC(=O)c1ccc(C(=O)O)nn1,238.3
CP(C)OCC(=O)N([CH]C(=O)c1ncon1)C(N)=O,CP(C)OCC(=O)N([CH-]C(=O)c1ncon1)C(N)=O,280.4
CP(C)OB(O)c1ccnnc1COC1=N[N]C=C1,CP(C)OB(O)c1ccnnc1COc1cc[n-]n1,298.8
CP(C)OC(Cc1cccc2ccccc12)C(C)(C)CS([NH])(=O)=O,CP(C)OC(Cc1cccc2ccccc12)C(C)(C)CS([NH-])(=O)=O,336.7
CP(C)OCC(=O)N(CC(=O)c1ncon1)C([NH])=O,CP(C)OCC(=O)N(CC(=O)c1ncon1)C([NH-])=O,344.8
CP(C)C1=C(Cl)N=N[N]1,CP(C)c1[n-]nnc1Cl,347.1
CP(C)c1c(C#N)c(CN)c(C=O)c(Cl)c1SCOC1=N[N]N=N1,CP(C)c1c(C#N)c(CN)c(C=O)c(Cl)c1SCOc1nn[n-]n1,423.1
CP(C)SC1(Cl)CC1NCC(=O)c1ccc(C([O])=O)nn1,CP(C)SC1(Cl)CC1NCC(=O)c1ccc(C(=O)[O-])nn1,426.9